Enthalpies of isomers of C10H10N2O (computed, gas phase, 298.15 K, ±0.2 kcal/mol):

isomer	relative enthalpy (kcal/mol)
N#CC/C=C(\O)Cc1ccncc1	0.0
N#CC/C=C(/O)Cc1ccncc1	1.8